Reaction enthalpies from bond strengths, calculated (isolated molecules, 298.15 K, bond dissociation enthalpies in kJ/mol, from a machine-learned potential, ±2 kJ/mol)

CP(C)CO[N+](=O)[O-] + CCl (chloromethane) -> CP(C)C + O=[N+]([O-])OCCl: ΔH -2.0 kJ/mol
  broken: P-C in CP(C)CO[N+](=O)[O-] 302.4, C-Cl in CCl (chloromethane) 349.7
  formed: P-C in CP(C)C 310.6, C-Cl in O=[N+]([O-])OCCl 343.5

N#CCO[N+](=O)[O-] + ClCl (chlorine) -> N#CC(Cl)O[N+](=O)[O-] + Cl (hydrogen chloride): ΔH -95.3 kJ/mol
  broken: C-H in N#CCO[N+](=O)[O-] 384.7, Cl-Cl in ClCl (chlorine) 242.0
  formed: C-Cl in N#CC(Cl)O[N+](=O)[O-] 290.9, H-Cl in Cl (hydrogen chloride) 431.1

NCO[N+](=O)[O-] + BrBr (bromine) -> NBr + O=[N+]([O-])OCBr: ΔH 81.2 kJ/mol
  broken: N-C in NCO[N+](=O)[O-] 389.3, Br-Br in BrBr (bromine) 192.5
  formed: N-Br in NBr 217.8, C-Br in O=[N+]([O-])OCBr 282.8

O=[N+]([O-])OCBr + [H][H] (hydrogen) -> OCBr + O=[NH+][O-]: ΔH -144.8 kJ/mol
  broken: O-N in O=[N+]([O-])OCBr 153.8, H-H in [H][H] (hydrogen) 435.4
  formed: O-H in OCBr 439.5, N-H in O=[NH+][O-] 294.5